Computed conformers (gas phase, atoms numbered as in the SMILES, hydrogens last, ±0.4 kJ/mol):

Sc1cocc1Cl

| conformer | shape | ΔE (kJ/mol) |
| --- | --- | --- |
| 1 | H8-S1-C2-C3 -126° | 0.00 |
| 2 | H8-S1-C2-C3 1° | 5.71 |

10
Sc1cocc1Cl conformer 1, 0.00 kJ/mol
S 0.0096 -2.4026 0.1248
C -0.1681 -0.6673 0.0158
C -1.3398 0.0185 -0.0024
O -1.1260 1.3418 -0.2096
C 0.2176 1.5185 -0.3138
C 0.8481 0.3267 -0.1930
Cl 2.5284 0.0450 -0.2496
H 0.8217 -2.4071 1.1891
H -2.3614 -0.2937 0.1075
H 0.5698 2.5203 -0.4689

10
Sc1cocc1Cl conformer 2, 5.71 kJ/mol
S -0.5169 -1.7067 1.5816
C -0.2174 -0.4560 0.3979
C -1.0434 0.1385 -0.4998
O -0.3721 1.0729 -1.2300
C 0.9089 1.0774 -0.7909
C 1.0585 0.1658 0.1997
Cl 2.4834 -0.1959 1.0665
H -1.8058 -1.8690 1.2654
H -2.0836 0.0099 -0.7310
H 1.5883 1.7631 -1.2594

CN(COCc1ccc(F)cn1)c1nnsn1

| conformer | shape | ΔE (kJ/mol) |
| --- | --- | --- |
| 1 | C1-N2-C3-O4 -59°; N2-C3-O4-C5 -82°; C3-O4-C5-C6 75°; O4-C5-C6-C7 -132°; C1-N2-C13-N14 178° | 0.00 |
| 2 | C1-N2-C3-O4 -97°; N2-C3-O4-C5 53°; C3-O4-C5-C6 -90°; O4-C5-C6-C7 -36°; C1-N2-C13-N14 179° | 1.33 |
| 3 | C1-N2-C3-O4 -59°; N2-C3-O4-C5 -68°; C3-O4-C5-C6 -173°; O4-C5-C6-C7 5°; C1-N2-C13-N14 175° | 4.48 |
| 4 | C1-N2-C3-O4 70°; N2-C3-O4-C5 -175°; C3-O4-C5-C6 -76°; O4-C5-C6-C7 -19°; C1-N2-C13-N14 -168° | 4.53 |
| 5 | C1-N2-C3-O4 -71°; N2-C3-O4-C5 -176°; C3-O4-C5-C6 175°; O4-C5-C6-C7 -8°; C1-N2-C13-N14 169° | 8.47 |